Computed bond strengths (isolated molecules, 298.15 K, from a machine-learned potential, ±0.5 kcal/mol):

NC(=O)COC(=O)CF:

| bond | radicals formed | bond dissociation enthalpy (kcal/mol) |
| --- | --- | --- |
| C-C | N[C]=O + [CH2]OC(=O)CF | 86.6 |
| C-O | [CH2]C(N)=O + [O]C(=O)CF | 87.1 |
| C-C | NC(=O)CO[C]=O + [CH2]F | 91.8 |
| C-H | NC(=O)COC(=O)[CH]F + [H] | 93.6 |
| C-H | NC(=O)[CH]OC(=O)CF + [H] | 93.9 |
| C-O | NC(=O)C[O] + O=[C]CF | 97.8 |
| C-N | [NH2] + O=[C]COC(=O)CF | 100.9 |
| C-F | [CH2]C(=O)OCC(N)=O + [F] | 104.7 |
| N-H | [NH]C(=O)COC(=O)CF + [H] | 114.2 |

COP(OC)OCc1ccc(Cl)cc1:

| bond | radicals formed | bond dissociation enthalpy (kcal/mol) |
| --- | --- | --- |
| C-O | COP([O])OC + [CH2]c1ccc(Cl)cc1 | 46.3 |
| C-O | [CH3] + COP([O])OCc1ccc(Cl)cc1 | 57.7 |
| C-H | COP(OC)O[CH]c1ccc(Cl)cc1 + [H] | 85.4 |
| O-P | C[O] + CO[P]OCc1ccc(Cl)cc1 | 95.0 |
| O-P | CO[P]OC + [O]Cc1ccc(Cl)cc1 | 96.2 |
| C-Cl | COP(OC)OCc1cc[c]cc1 + [Cl] | 97.1 |
| C-H | [CH2]OP(OC)OCc1ccc(Cl)cc1 + [H] | 98.4 |
| C-C | [CH2]OP(OC)OC + Clc1cc[c]cc1 | 101.9 |
| C-H | COP(OC)OCc1[c]cc(Cl)cc1 + [H] | 113.3 |
| C-H | COP(OC)OCc1c[c]c(Cl)cc1 + [H] | 114.4 |

COCC(=O)OC(c1ncno1)C(C)C:

| bond | radicals formed | bond dissociation enthalpy (kcal/mol) |
| --- | --- | --- |
| C-O | C[O] + [CH2]C(=O)OC(c1ncno1)C(C)C | 79.8 |
| C-C | COCC(=O)O[CH]c1ncno1 + C[CH]C | 80.0 |
| C-O | COCC([O])=O + CC(C)[CH]c1ncno1 | 80.7 |
| C-O | [CH3] + CC(C)C(OC(=O)C[O])c1ncno1 | 85.1 |
| C-H | CO[CH]C(=O)OC(c1ncno1)C(C)C + [H] | 88.4 |
| C-C | [CH2]OC + CC(C)C(O[C]=O)c1ncno1 | 89.3 |
| C-H | COCC(=O)O[C](c1ncno1)C(C)C + [H] | 90.1 |
| C-C | C[CH]C(OC(=O)COC)c1ncno1 + [CH3] | 90.1 |
| C-H | [CH2]OCC(=O)OC(c1ncno1)C(C)C + [H] | 97.3 |
| C-H | COCC(=O)OC([C](C)C)c1ncno1 + [H] | 98.0 |
| C-O | COC[C]=O + CC(C)C([O])c1ncno1 | 99.9 |
| C-H | [CH2]C(C)C(OC(=O)COC)c1ncno1 + [H] | 102.7 |
| C-C | COCC(=O)O[CH]C(C)C + [c]1ncno1 | 110.0 |
| C-H | COCC(=O)OC(c1n[c]no1)C(C)C + [H] | 118.6 |

ON=CC1CCCC1S:

| bond | radicals formed | bond dissociation enthalpy (kcal/mol) |
| --- | --- | --- |
| N-O | [OH] + [N]=CC1CCCC1S | 61.6 |
| C-S | ON=CC1[CH]CCC1 + [SH] | 73.1 |
| C-H | ON=C[C]1CCCC1S + [H] | 81.7 |
| O-H | [O]N=CC1CCCC1S + [H] | 84.8 |
| S-H | ON=CC1CCCC1[S] + [H] | 88.1 |
| C-H | ON=CC1CCC[C]1S + [H] | 91.0 |
| C-C | [CH]=NO + SC1[CH]CCC1 | 93.8 |
| C-H | ON=CC1C[CH]CC1S + [H] | 96.6 |
| C-H | ON=CC1CC[CH]C1S + [H] | 96.8 |
| C-H | ON=CC1[CH]CCC1S + [H] | 97.2 |
| C-H | ON=[C]C1CCCC1S + [H] | 103.8 |

C=CCC=NCC(N)=O:

| bond | radicals formed | bond dissociation enthalpy (kcal/mol) |
| --- | --- | --- |
| C-N | C=CCC=[N] + [CH2]C(N)=O | 73.5 |
| C-C | [CH2]C=C + [CH]=NCC(N)=O | 76.8 |
| C-H | C=C[CH]C=NCC(N)=O + [H] | 77.2 |
| C-C | [CH2]N=CCC=C + N[C]=O | 77.4 |
| C-H | C=CCC=N[CH]C(N)=O + [H] | 84.0 |
| C-C | [CH]=C + [CH2]C=NCC(N)=O | 88.9 |
| C-H | C=CC[C]=NCC(N)=O + [H] | 97.8 |
| C-N | C=CCC=NC[C]=O + [NH2] | 102.0 |
| C-H | C=[C]CC=NCC(N)=O + [H] | 108.7 |
| C-H | [CH]=CCC=NCC(N)=O + [H] | 111.4 |
| N-H | C=CCC=NCC([NH])=O + [H] | 116.1 |

CN(C)C1CCC(C#N)C1:

| bond | radicals formed | bond dissociation enthalpy (kcal/mol) |
| --- | --- | --- |
| C-N | C[N]C + N#CC1C[CH]CC1 | 76.3 |
| C-N | [CH3] + C[N]C1CCC(C#N)C1 | 77.2 |
| C-H | CN(C)C1CC[C](C#N)C1 + [H] | 87.4 |
| C-H | CN(C)[C]1CCC(C#N)C1 + [H] | 89.7 |
| C-H | [CH2]N(C)C1CCC(C#N)C1 + [H] | 93.2 |
| C-H | CN(C)C1[CH]CC(C#N)C1 + [H] | 97.3 |
| C-H | CN(C)C1C[CH]C(C#N)C1 + [H] | 97.4 |
| C-H | CN(C)C1[CH]C(C#N)CC1 + [H] | 99.0 |
| C-C | CN(C)C1C[CH]CC1 + [C]#N | 117.2 |